**Electron affinities of radicals, calculated (isolated molecules, 298.15 K, ±1.9 kJ/mol)**

radical,anion,electron affinity (kJ/mol)
C=COC([S])C=C[SiH3],C=COC([S-])C=C[SiH3],265.2